Calculated enthalpies of homolysis (isolated molecules, 298.15 K, some bonds left out, machine-learned potential, ±0.5 kcal/mol)

**CCCCCO**

bond  radicals formed    enthalpy of homolysis (kcal/mol)
C-C   [CH2]CCC + [CH2]O  86.0
C-C   [CH2]C + [CH2]CCO  88.4
C-C   [CH2]CC + [CH2]CO  88.9
C-C   [CH3] + [CH2]CCCO  89.4
C-O   [CH2]CCCC + [OH]   93.8
C-H   CCCC[CH]O + [H]    94.9
C-H   C[CH]CCCO + [H]    98.5
C-H   CC[CH]CCO + [H]    98.6
C-H   CCC[CH]CO + [H]    99.4
C-H   [CH2]CCCCO + [H]   101.3
O-H   CCCCC[O] + [H]     104.4

**CC(=O)OPCB(O)O**

bond  radicals formed           enthalpy of homolysis (kcal/mol)
C-O   C[C]=O + [O]PCB(O)O       66.2
C-P   CC(=O)O[PH] + [CH2]B(O)O  70.8
P-H   CC(=O)O[P]CB(O)O + [H]    77.2
O-P   CC([O])=O + OB(O)C[PH]    85.3
C-H   CC(=O)OP[CH]B(O)O + [H]   92.6
C-C   [CH3] + O=[C]OPCB(O)O     93.3
C-H   [CH2]C(=O)OPCB(O)O + [H]  96.6
C-B   [CH2]POC(C)=O + O[B]O     103.0
O-H   CC(=O)OPCB([O])O + [H]    113.9
B-O   CC(=O)OPC[B]O + [OH]      148.2

**COc1ccccc1N(C)C**

bond  radicals formed            enthalpy of homolysis (kcal/mol)
C-O   [CH3] + CN(C)c1ccccc1[O]   56.1
C-N   C[N]c1ccccc1OC + [CH3]     68.8
C-N   COc1[c]cccc1 + C[N]C       91.8
C-H   [CH2]N(C)c1ccccc1OC + [H]  92.1
C-H   [CH2]Oc1ccccc1N(C)C + [H]  97.2
C-O   C[O] + CN(C)c1[c]cccc1     97.9
C-H   COc1ccc[c]c1N(C)C + [H]    111.8
C-H   COc1[c]cccc1N(C)C + [H]    111.9
C-H   COc1cc[c]cc1N(C)C + [H]    113.0
C-H   COc1c[c]ccc1N(C)C + [H]    113.1

**C#CC1CCC(=O)C(Cc2ccccc2)C1**

bond  radicals formed                      enthalpy of homolysis (kcal/mol)
C-C   C#CC1C[CH]C(=O)CC1 + [CH2]c1ccccc1   70.2
C-H   C#C[C]1CCC(=O)C(Cc2ccccc2)C1 + [H]   87.9
C-H   C#CC1CCC(=O)[C](Cc2ccccc2)C1 + [H]   88.1
C-H   C#CC1CCC(=O)C([CH]c2ccccc2)C1 + [H]  88.4
C-H   C#CC1C[CH]C(=O)C(Cc2ccccc2)C1 + [H]  92.2
C-H   C#CC1[CH]CC(=O)C(Cc2ccccc2)C1 + [H]  100.0
C-H   C#CC1[CH]C(Cc2ccccc2)C(=O)CC1 + [H]  100.3
C-C   C#CC1CCC(=O)C([CH2])C1 + [c]1ccccc1  103.6
C-H   C#CC1CCC(=O)C(Cc2c[c]ccc2)C1 + [H]   112.5
C-H   C#CC1CCC(=O)C(Cc2[c]cccc2)C1 + [H]   112.5
C-H   C#CC1CCC(=O)C(Cc2cc[c]cc2)C1 + [H]   112.9
C-C   [C]#C + O=C1CC[CH]CC1Cc1ccccc1       124.5
C-H   [C]#CC1CCC(=O)C(Cc2ccccc2)C1 + [H]   133.0

**NCc1ccc(C(=O)O)nc1**

bond  radicals formed                enthalpy of homolysis (kcal/mol)
C-N   [NH2] + [CH2]c1ccc(C(=O)O)nc1  73.3
C-H   N[CH]c1ccc(C(=O)O)nc1 + [H]    79.0
C-C   [CH2]N + O=C(O)c1cc[c]cn1      97.4
N-H   [NH]Cc1ccc(C(=O)O)nc1 + [H]    100.4
C-C   NCc1cc[c]nc1 + O=[C]O          103.2
C-H   NCc1[c]nc(C(=O)O)cc1 + [H]     108.6
O-H   NCc1ccc(C([O])=O)nc1 + [H]     112.6
C-H   NCc1[c]cc(C(=O)O)nc1 + [H]     112.8
C-O   NCc1ccc([C]=O)nc1 + [OH]       112.8
C-H   NCc1c[c]c(C(=O)O)nc1 + [H]     115.4

**CN(C)CC(=O)N(C)C[Si](C)(C)C**

bond  radicals formed                        enthalpy of homolysis (kcal/mol)
C-N   C[N]C + [CH2]C(=O)N(C)C[Si](C)(C)C     76.2
C-C   [CH2]N(C)C + CN([C]=O)C[Si](C)(C)C     77.0
C-N   [CH3] + C[N]CC(=O)N(C)C[Si](C)(C)C     78.6
C-Si  [CH2]N(C)C(=O)CN(C)C + C[Si](C)C       81.7
C-N   CN(C)CC(=O)[N]C[Si](C)(C)C + [CH3]     83.3
C-H   CN(C)[CH]C(=O)N(C)C[Si](C)(C)C + [H]   84.8
C-N   C[N]C(=O)CN(C)C + [CH2][Si](C)(C)C     86.6
C-N   CN(C)C[C]=O + C[N]C[Si](C)(C)C         86.9
C-H   CN(C)CC(=O)N(C)[CH][Si](C)(C)C + [H]   87.4
C-H   [CH2]N(C[Si](C)(C)C)C(=O)CN(C)C + [H]  92.0
C-Si  CN(C)CC(=O)N(C)C[Si](C)C + [CH3]       92.5
C-H   [CH2]N(C)CC(=O)N(C)C[Si](C)(C)C + [H]  93.0
C-H   [CH2][Si](C)(C)CN(C)C(=O)CN(C)C + [H]  101.1

**ON=Cn1nnc(Cl)n1**

bond  radicals formed          enthalpy of homolysis (kcal/mol)
N-O   [OH] + [N]=Cn1nnc(Cl)n1  64.4
O-H   [O]N=Cn1nnc(Cl)n1 + [H]  86.2
C-N   [CH]=NO + ClC1=N[N]N=N1  98.8
C-Cl  ON=Cn1n[c]nn1 + [Cl]     101.3

**C=CC=Cc1ccc(N)cc1**

bond  radicals formed             enthalpy of homolysis (kcal/mol)
N-H   C=CC=Cc1ccc([NH])cc1 + [H]  87.9
C-H   C=[C]C=Cc1ccc(N)cc1 + [H]   96.9
C-H   C=C[C]=Cc1ccc(N)cc1 + [H]   102.5
C-N   C=CC=Cc1cc[c]cc1 + [NH2]    104.6
C-H   C=CC=[C]c1ccc(N)cc1 + [H]   105.1
C-H   [CH]=CC=Cc1ccc(N)cc1 + [H]  111.8
C-H   C=CC=Cc1[c]cc(N)cc1 + [H]   111.9
C-H   C=CC=Cc1c[c]c(N)cc1 + [H]   113.0
C-C   [CH]=C + [CH]=Cc1ccc(N)cc1  116.7
C-C   [CH]=CC=C + Nc1cc[c]cc1     119.2